**Calculated isomers of C7H10O3 (isolated molecules, 298.15 K, ±0.2 kcal/mol)**

isomer: enthalpy above the lowest of these (kcal/mol)
CC(=O)CCC(=O)/C=C/O: 8.0
CC(=O)CCC(=O)/C=C\O: 0.0